## Computed reaction thermochemistry (isolated molecules, 298.15 K, machine-learned potential, ±2 kJ/mol)

reaction                                                                            ΔH (kJ/mol)  Gibbs energy of reaction (kJ/mol)
C#CCNC(=O)C(C)N + O (water) = C#CCN (aminomethylacetylene) + CC(N)C(=O)O (alanine)  28           22
C#CCNC(=O)C(C)N + [H][H] (hydrogen) = C=CCNC(=O)C(C)N                               -177         -138
C=COC(C=C)C(=C)C + O (water) = C=CC(OC(C)O)C(=C)C                                   -70          -24
C=COC(C=C)C(=C)C + C=CC=C (1,3-butadiene) = C=COC(C(=C)C)C1CC=CCC1                  -171         -110
NCSCO = NCSC=O + [H][H] (hydrogen)                                                  45           8
NCSCO + ClCl (chlorine) = NCSC(O)Cl + Cl (hydrogen chloride)                        -134         -131